Conformers, calculated (isolated molecules, atoms numbered as in the SMILES, hydrogens last, ±0.1 kcal/mol):

C#C[C@@H]1CCN(C=C)[C@@H](Br)S[C@@H]1C(=O)c1ccnnc1

conformer  shape                                                         ΔE (kcal/mol)
1          C5-N6-C7-C8 163°; S11-C12-C13-O14 -117°; C12-C13-C15-C16 12°  0.00
2          C5-N6-C7-C8 -6°; S11-C12-C13-O14 -75°; C12-C13-C15-C16 -153°  0.05
3          C5-N6-C7-C8 -7°; S11-C12-C13-O14 -92°; C12-C13-C15-C16 -13°   0.29
4          C5-N6-C7-C8 -6°; S11-C12-C13-O14 142°; C12-C13-C15-C16 -25°   1.76
5          C5-N6-C7-C8 -6°; S11-C12-C13-O14 142°; C12-C13-C15-C16 156°   1.91

C#C[C@@H]1CCN(C=C)[C@@H](Br)S[C@H]1C(=O)c1ccnnc1

conformer  shape                                                         ΔE (kcal/mol)
1          C5-N6-C7-C8 -9°; S11-C12-C13-O14 62°; C12-C13-C15-C16 157°    0.00
2          C5-N6-C7-C8 -9°; S11-C12-C13-O14 83°; C12-C13-C15-C16 16°     0.32
3          C5-N6-C7-C8 156°; S11-C12-C13-O14 87°; C12-C13-C15-C16 -171°  0.39
4          C5-N6-C7-C8 -7°; S11-C12-C13-O14 -108°; C12-C13-C15-C16 160°  1.01
5          C5-N6-C7-C8 -8°; S11-C12-C13-O14 -108°; C12-C13-C15-C16 -21°  1.01

C#C[C@@H]1CCN(C=C)[C@H](Br)S[C@@H]1C(=O)c1ccnnc1

conformer  shape                                                       ΔE (kcal/mol)
1          C5-N6-C7-C8 8°; S11-C12-C13-O14 -18°; C12-C13-C15-C16 165°  0.00
2          C5-N6-C7-C8 7°; S11-C12-C13-O14 154°; C12-C13-C15-C16 -29°  0.58
3          C5-N6-C7-C8 8°; S11-C12-C13-O14 -19°; C12-C13-C15-C16 -19°  0.73
4          C5-N6-C7-C8 6°; S11-C12-C13-O14 -10°; C12-C13-C15-C16 158°  1.97
5          C5-N6-C7-C8 6°; S11-C12-C13-O14 -10°; C12-C13-C15-C16 -23°  2.61

O=S(=O)(O)Cc1cccs1

conformer  shape                                                 ΔE (kcal/mol)
1          O1-S2-O4-H11 158°; O1-S2-C5-C6 171°; S2-C5-C6-C7 75°  0.00
2          O1-S2-O4-H11 -26°; O1-S2-C5-C6 54°; S2-C5-C6-C7 91°   0.09
3          O1-S2-O4-H11 143°; O1-S2-C5-C6 55°; S2-C5-C6-C7 -70°  1.27
4          O1-S2-O4-H11 -8°; O1-S2-C5-C6 -68°; S2-C5-C6-C7 -75°  1.39
5          O1-S2-O4-H11 -9°; O1-S2-C5-C6 173°; S2-C5-C6-C7 -99°  1.54